Bonds broken and formed, calculated (gas phase, 298.15 K, bond dissociation enthalpies in kJ/mol, ±1.9 kJ/mol):

NCC#CCO + chloromethane (CCl) -> methane (C) + NC(Cl)C#CCO; broken H-C in NCC#CCO 339, C-Cl in chloromethane (CCl) 350; formed H-C in methane (C) 438, C-Cl in NC(Cl)C#CCO 281; ΔH 689 - 719 = -30 kJ/mol

C=CC1COC(C=O)C1 + hydrogen sulfide (S) -> C=CS + O=CC1CCCO1; broken C-C in C=CC1COC(C=O)C1 416, S-H in hydrogen sulfide (S) 380; formed C-S in C=CS 361, C-H in O=CC1CCCO1 413; ΔH 796 - 774 = 22 kJ/mol

Clc1nnsn1 + hydrogen fluoride (F) -> Fc1nnsn1 + hydrogen chloride (Cl); broken C-Cl in Clc1nnsn1 406, F-H in hydrogen fluoride (F) 570; formed C-F in Fc1nnsn1 537, Cl-H in hydrogen chloride (Cl) 431; ΔH 976 - 968 = 8 kJ/mol